# Reaction enthalpies from bond strengths (computed, gas phase, 298.15 K, bond dissociation enthalpies in kJ/mol, ±2 kJ/mol)

COC(=O)C1CCN(Br)C1 + chlorine, ClCl → ClC1CCN(Br)C1 + COC(=O)Cl; broken C-C in COC(=O)C1CCN(Br)C1 382, Cl-Cl in chlorine, ClCl 242; formed C-Cl in ClC1CCN(Br)C1 344, C-Cl in COC(=O)Cl 360; ΔH 624 - 704 = -80 kJ/mol